Computed conformers of CC[C@H](F)COC(C)=O (isolated molecules, atoms numbered as in the SMILES, hydrogens last, machine-learned potential, ±0.004 eV):

conformer	shape	ΔE (eV)
1	C1-C2-C3-F4 -59°; C2-C3-C5-O6 -175°; C3-C5-O6-C7 81°; C5-O6-C7-C8 -180°	0.000
2	C1-C2-C3-F4 -59°; C2-C3-C5-O6 -172°; C3-C5-O6-C7 -178°; C5-O6-C7-C8 180°	0.020
3	C1-C2-C3-F4 -168°; C2-C3-C5-O6 -175°; C3-C5-O6-C7 82°; C5-O6-C7-C8 -180°	0.024
4	C1-C2-C3-F4 -63°; C2-C3-C5-O6 52°; C3-C5-O6-C7 -179°; C5-O6-C7-C8 -179°	0.029
5	C1-C2-C3-F4 -179°; C2-C3-C5-O6 49°; C3-C5-O6-C7 -180°; C5-O6-C7-C8 -179°	0.031